Isomers, computed (isolated molecules, 298.15 K)

C13H17P (±1 kJ/mol):

isomer,ΔH relative to the lowest isomer listed (kJ/mol)
CP(C)/C=C\[C@H]1C[C@@H]1c1ccccc1,0.0
CP(C)/C=C/[C@H]1C[C@@H]1c1ccccc1,0.4
CP(C)/C=C/[C@H]1C[C@H]1c1ccccc1,1.0
CP(C)/C=C\[C@H]1C[C@H]1c1ccccc1,4.1

C13H18N4 (±3 kJ/mol):

isomer,ΔH relative to the lowest isomer listed (kJ/mol)
Cc1cnc(C(C)(C)C)c(Nc2c[nH]cn2)c1,0.0
C[C@H]([C@@H]1CCCc2[nH]ccc2C1)n1cncn1,21.6
CN(C)c1nc(C(C)(C)C)cc2ccnnc12,88.8

C12H14O2S (±1 kJ/mol):

isomer,ΔH relative to the lowest isomer listed (kJ/mol)
C=CO[C@H](/C=C\S)c1ccc(OC)cc1,0.0
C=CO[C@H](/C=C/S)c1ccc(OC)cc1,0.1